Enthalpies of isomers, calculated (isolated molecules, 298.15 K)

C3HBrClNS (±1.4 kJ/mol):

| isomer | relative enthalpy (kJ/mol) |
| --- | --- |
| Clc1csc(Br)n1 | 0.0 |
| Clc1nc(Br)cs1 | 0.9 |

C6H12S2Si (±0.8 kJ/mol):

| isomer | relative enthalpy (kJ/mol) |
| --- | --- |
| C=C[C@H](SC)S/C=C/[SiH3] | 0.0 |
| C=C[C@H](SC)S/C=C\[SiH3] | 5.6 |

C11H17F3N2O2 (±1.2 kJ/mol):

| isomer | relative enthalpy (kJ/mol) |
| --- | --- |
| CC(=O)N[C@H]1CCN[C@@H]2CCC[C@@]21OC(F)(F)F | 0.0 |
| CC(=O)N[C@H]1CCN[C@H]2CCC[C@]21OC(F)(F)F | 2.9 |
| CC(=O)N[C@H]1CCN[C@H]2CCC[C@@]21OC(F)(F)F | 11.5 |
| CC(=O)N[C@H]1CCN[C@@H]2CCC[C@]21OC(F)(F)F | 20.9 |

C4H6N2O4 (±0.8 kJ/mol):

| isomer | relative enthalpy (kJ/mol) |
| --- | --- |
| O=[N+]([O-])C/C=C/C[N+](=O)[O-] | 0.0 |
| O=[N+]([O-])C/C=C\C[N+](=O)[O-] | 4.2 |

C12H14FNO2 (±1.1 kJ/mol):

| isomer | relative enthalpy (kJ/mol) |
| --- | --- |
| CN(C)[C@H](O)/C=C/C(=O)c1ccc(F)cc1 | 0.0 |
| CN(C)[C@H](O)/C=C\C(=O)c1ccc(F)cc1 | 0.5 |

C7H12N2 (±1.7 kJ/mol):

| isomer | relative enthalpy (kJ/mol) |
| --- | --- |
| CCc1ccc(CN)[nH]1 | 0.0 |
| C#C[C@H]1CCN(CN)C1 | 199.6 |